Calculated enthalpies of homolysis (isolated molecules, 298.15 K, ±0.5 kcal/mol)

OC(Cl)Cl:

bond,radicals formed,enthalpy of homolysis (kcal/mol)
C-Cl,O[CH]Cl + [Cl] (chlorine atom),79.2
C-O,[OH] (hydroxyl radical) + Cl[CH]Cl,95.3
C-H,O[C](Cl)Cl + [H] (hydrogen atom),96.2
O-H,[O]C(Cl)Cl + [H] (hydrogen atom),110.3

O=[N+]([O-])c1cccnn1:

bond,radicals formed,enthalpy of homolysis (kcal/mol)
C-N,O=[N+][O-] + [c]1cccnn1,64.5
C-H,O=[N+]([O-])c1cc[c]nn1 + [H] (hydrogen atom),110.5
C-H,O=[N+]([O-])c1c[c]cnn1 + [H] (hydrogen atom),112.8
C-H,O=[N+]([O-])c1[c]ccnn1 + [H] (hydrogen atom),113.9

C=C(C)C(O)(O)COC:

bond,radicals formed,enthalpy of homolysis (kcal/mol)
C-C,C=C(C)[C](O)O + [CH2]OC,73.2
C-O,C=C(C)C(O)(O)C[O] + [CH3] (methyl radical),83.5
C-O,C=C(C)[C](O)COC + [OH] (hydroxyl radical),86.0
C-O,[CH2]C(O)(O)C(=C)C + C[O] (methoxy radical),87.5
C-H,[CH2]C(=C)C(O)(O)COC + [H] (hydrogen atom),88.5
C-C,C=[C]C + COC[C](O)O,95.8
C-H,C=C(C)C(O)(O)[CH]OC + [H] (hydrogen atom),97.4
C-H,[CH2]OCC(O)(O)C(=C)C + [H] (hydrogen atom),97.7
C-C,C=[C]C(O)(O)COC + [CH3] (methyl radical),101.8
O-H,C=C(C)C([O])(O)COC + [H] (hydrogen atom),106.3
C-H,[CH]=C(C)C(O)(O)COC + [H] (hydrogen atom),112.6

NC(C(=O)O)C(=O)O:

bond,radicals formed,enthalpy of homolysis (kcal/mol)
C-C,N[CH]C(=O)O + O=[C]O,73.0
C-H,N[C](C(=O)O)C(=O)O + [H] (hydrogen atom),73.4
C-N,[NH2] (amino radical) + O=C(O)[CH]C(=O)O,82.3
N-H,[NH]C(C(=O)O)C(=O)O + [H] (hydrogen atom),102.8
C-O,NC([C]=O)C(=O)O + [OH] (hydroxyl radical),112.2
O-H,NC(C([O])=O)C(=O)O + [H] (hydrogen atom),113.8